## Geometry and vibrations, computed (isolated molecules, Å, at the energy minimum)

### O=C(Nc1cnc[nH]1)[C@]12CCCC[C@@H]1CCNC2, C13H20N4O

38
C13H20N4O
O -0.897 -1.204 -0.611
C -0.374 -0.531 0.266
N -0.614 -0.779 1.586
C -1.398 -1.818 2.084
C -1.722 -2.155 3.371
N -2.520 -3.277 3.368
C -2.667 -3.598 2.106
N -2.002 -2.741 1.281
C 0.557 0.660 0.006
C -0.076 1.943 0.565
C -1.355 2.309 -0.182
C -1.076 2.504 -1.669
C -0.416 1.272 -2.281
C 0.831 0.868 -1.499
C 1.583 -0.313 -2.107
C 2.839 -0.621 -1.305
N 2.488 -0.819 0.100
C 1.911 0.385 0.672
H -0.161 -0.208 2.274
H -1.431 -1.663 4.283
H -3.237 -4.428 1.729
H -1.934 -2.713 0.276
H 0.653 2.750 0.451
H -0.272 1.849 1.636
H -2.096 1.515 -0.049
H -1.784 3.216 0.246
H -2.001 2.738 -2.197
H -0.414 3.367 -1.791
H -1.118 0.439 -2.299
H -0.129 1.478 -3.315
H 1.514 1.730 -1.527
H 1.860 -0.069 -3.135
H 0.937 -1.188 -2.129
H 3.555 0.207 -1.425
H 3.314 -1.529 -1.673
H 3.303 -1.101 0.627
H 1.809 0.250 1.750
H 2.540 1.276 0.515

Vibrational wavenumbers, cm⁻¹: 30, 41, 87, 106, 127, 140, 187, 199, 242, 279, 310, 322, 327, 378, 384, 406, 413, 444, 465, 478, 505, 536, 578, 592, 624, 668, 713, 723, 750, 796, 803, 810, 811, 855, 857, 868, 904, 925, 930, 935, 945, 1004, 1010, 1031, 1037, 1050, 1062, 1097, 1108, 1117, 1136, 1147, 1154, 1169, 1185, 1194, 1202, 1223, 1232, 1267, 1274, 1286, 1298, 1302, 1334, 1343, 1353, 1363, 1376, 1381, 1386, 1391, 1394, 1406, 1424, 1459, 1481, 1487, 1488, 1491, 1495, 1497, 1507, 1509, 1512, 1557, 1659, 1718, 2932, 2933, 2960, 3014, 3017, 3026, 3039, 3046, 3057, 3062, 3077, 3081, 3089, 3106, 3119, 3254, 3269, 3544, 3613, 3663
Zero-point energy: 208.7 kcal/mol
Entropy at 298.15 K (vibrations below 60 cm^-1 counted as 60): 512.2 J/(mol K)
Rotational constants (GHz): 0.722, 0.287, 0.253

### O=C(Nc1cnc[nH]1)[C@H]1CCOC[C@H]1CCCn1cc(Cl)nn1, C14H19ClN6O2

42
C14H19ClN6O2
O -0.621 -2.096 -0.561
C -0.570 -1.072 0.111
N -1.694 -0.462 0.589
C -2.999 -0.925 0.426
C -4.190 -0.423 0.877
N -5.221 -1.231 0.449
C -4.652 -2.189 -0.240
N -3.297 -2.051 -0.287
C 0.715 -0.381 0.512
C 1.296 -1.025 1.784
C 1.990 -2.339 1.481
O 3.023 -2.149 0.531
C 2.489 -1.716 -0.704
C 1.785 -0.364 -0.592
C 1.283 0.037 -1.979
C 0.476 1.329 -2.098
C 1.182 2.600 -1.624
N 0.990 2.852 -0.204
C -0.156 3.174 0.432
C 0.205 3.179 1.757
Cl -0.777 3.496 3.112
N 1.515 2.871 1.873
N 1.988 2.673 0.669
H -1.580 0.362 1.154
H -4.361 0.452 1.478
H -5.160 -3.004 -0.724
H -2.593 -2.622 -0.725
H 0.457 0.649 0.763
H 0.510 -1.175 2.529
H 2.024 -0.330 2.206
H 2.464 -2.736 2.376
H 1.273 -3.079 1.105
H 1.790 -2.464 -1.092
H 3.332 -1.633 -1.389
H 2.535 0.356 -0.254
H 0.670 -0.775 -2.376
H 2.154 0.116 -2.636
H -0.479 1.241 -1.573
H 0.225 1.467 -3.151
H 2.258 2.545 -1.774
H 0.805 3.470 -2.159
H -1.083 3.372 -0.072

Vibrational wavenumbers, cm⁻¹: 16, 20, 33, 39, 61, 84, 87, 99, 108, 130, 156, 177, 210, 220, 236, 284, 294, 313, 332, 368, 384, 388, 403, 432, 452, 483, 487, 503, 520, 583, 623, 662, 668, 691, 706, 714, 722, 746, 789, 797, 803, 814, 815, 850, 872, 898, 918, 935, 955, 971, 992, 1008, 1013, 1034, 1054, 1060, 1066, 1094, 1098, 1121, 1125, 1136, 1138, 1150, 1177, 1182, 1207, 1241, 1246, 1253, 1267, 1272, 1277, 1289, 1302, 1306, 1331, 1343, 1358, 1374, 1385, 1388, 1392, 1404, 1406, 1414, 1417, 1434, 1469, 1479, 1483, 1485, 1487, 1495, 1499, 1502, 1513, 1546, 1554, 1658, 1718, 3006, 3020, 3024, 3035, 3038, 3044, 3069, 3077, 3082, 3086, 3091, 3098, 3112, 3131, 3255, 3269, 3286, 3612, 3630
Zero-point energy: 215.1 kcal/mol
Entropy at 298.15 K (vibrations below 60 cm^-1 counted as 60): 624.8 J/(mol K)
Rotational constants (GHz): 0.256, 0.200, 0.146

### O=C(Nc1cncc(F)n1)[C@H]1CCCCCOC1, C12H16FN3O2

34
C12H16FN3O2
O 0.491 -2.869 -0.208
C 0.442 -1.658 -0.137
N 0.731 -0.947 1.004
C 1.109 -1.448 2.242
C 1.300 -2.804 2.537
N 1.669 -3.187 3.759
C 1.849 -2.249 4.685
C 1.649 -0.918 4.351
F 1.828 0.018 5.280
N 1.288 -0.500 3.168
C 0.008 -0.787 -1.305
C -1.456 -0.394 -1.086
C -2.155 0.310 -2.246
C -1.662 1.711 -2.635
C -1.296 2.631 -1.463
C 0.173 2.642 -1.063
O 0.684 1.426 -0.536
C 0.941 0.410 -1.496
H 0.672 0.063 0.952
H 1.154 -3.560 1.785
H 2.148 -2.544 5.679
H 0.088 -1.431 -2.183
H -1.519 0.224 -0.190
H -2.010 -1.310 -0.868
H -2.132 -0.334 -3.128
H -3.207 0.397 -1.964
H -0.816 1.648 -3.321
H -2.461 2.181 -3.209
H -1.528 3.663 -1.737
H -1.911 2.402 -0.590
H 0.783 2.939 -1.924
H 0.328 3.377 -0.275
H 1.978 0.091 -1.371
H 0.840 0.807 -2.504

Vibrational wavenumbers, cm⁻¹: 29, 40, 54, 68, 115, 148, 173, 206, 221, 243, 255, 278, 294, 298, 305, 364, 414, 463, 491, 494, 522, 556, 578, 621, 673, 680, 722, 748, 764, 770, 799, 808, 847, 872, 885, 905, 935, 951, 971, 982, 992, 1024, 1034, 1058, 1094, 1101, 1136, 1146, 1152, 1178, 1205, 1212, 1235, 1251, 1274, 1288, 1293, 1311, 1325, 1344, 1352, 1364, 1376, 1392, 1398, 1407, 1412, 1428, 1452, 1464, 1480, 1490, 1499, 1503, 1504, 1533, 1584, 1602, 1638, 1761, 3004, 3027, 3032, 3037, 3042, 3048, 3064, 3069, 3077, 3082, 3094, 3102, 3110, 3212, 3260, 3513
Zero-point energy: 176.7 kcal/mol
Entropy at 298.15 K (vibrations below 60 cm^-1 counted as 60): 526.4 J/(mol K)
Rotational constants (GHz): 0.828, 0.214, 0.184